Isomers of C18H17N3 (calculated, gas phase, 298.15 K, machine-learned potential, ±0.013 eV)

| isomer | relative enthalpy (eV) |
| --- | --- |
| C(=N\[C@@H]1CCc2[nH]cnc2C1)/c1cccc2ccccc12 | 0.000 |
| C(=N/[C@@H]1CCc2[nH]cnc2C1)/c1cccc2ccccc12 | 0.181 |